## Calculated conformers of C=Cc1cccc(/C=C\CC=O)c1 (isolated molecules, atoms numbered as in the SMILES, hydrogens last, ±0.1 kcal/mol)

conformer: shape, relative energy (kcal/mol)
1: C1-C2-C3-C4 -172°; C6-C7-C8-C9 145°; C8-C9-C10-C11 102°; C9-C10-C11-O12 -119°, 0.00
2: C1-C2-C3-C4 -5°; C6-C7-C8-C9 -145°; C8-C9-C10-C11 -102°; C9-C10-C11-O12 118°, 0.78
3: C1-C2-C3-C4 -177°; C6-C7-C8-C9 -133°; C8-C9-C10-C11 -102°; C9-C10-C11-O12 15°, 0.82
4: C1-C2-C3-C4 -2°; C6-C7-C8-C9 -36°; C8-C9-C10-C11 102°; C9-C10-C11-O12 -120°, 1.09